**Calculated electron affinities of radicals (gas phase, 298.15 K, from a machine-learned potential, ±0.03 eV)**

radical,anion,electron affinity (eV)
C=C=C[O],C=C=C[O-],1.849
[CH2]S(=O)(=O)c1cc2cccc(S(C)(=O)=O)c2[nH]1,[CH2-]S(=O)(=O)c1cc2cccc(S(C)(=O)=O)c2[nH]1,2.792
[CH2]S(=O)(=O)c1cccc2cc(S(C)(=O)=O)[nH]c12,[CH2-]S(=O)(=O)c1cccc2cc(S(C)(=O)=O)[nH]c12,2.795
CS(=O)(=O)C1=Cc2cccc(S(C)(=O)=O)c2[N]1,CS(=O)(=O)c1cc2cccc(S(C)(=O)=O)c2[n-]1,3.851